## Computed reaction energies (gas phase, 298.15 K, ±3 kJ/mol)

reaction	type	ΔH (kJ/mol)	Gibbs energy of reaction (kJ/mol)	log10 K
CC(=O)CCc1cccc(C#N)c1 + ClCl → CC(=O)CCc1cccc(C#N)c1Cl + Cl	chlorination of the aromatic ring	-118	-115	20.1
CC(=O)CCc1cccc(C#N)c1 + CO → COC(C)(O)CCc1cccc(C#N)c1	addition of methanol to the carbonyl group	-34	24	-4.2